Enthalpies of isomers (computed, isolated molecules, 298.15 K, ±0.3 kcal/mol):

**C14H19ClO4S2**

isomer                                                          relative enthalpy (kcal/mol)
O=C([C@@H]1C[C@@](Cl)(C(=O)OCS)SO1)[C@@H]1CCC[C@@H]2CC[C@H]21   4.4
O=C([C@@H]1C[C@@](Cl)(C(=O)OCS)SO1)[C@H]1CCC[C@@H]2CC[C@@H]21   0.9
O=C([C@@H]1C[C@@](Cl)(C(=O)OCS)SO1)[C@@H]1CCC[C@@H]2CC[C@@H]21  0.8
O=C([C@@H]1C[C@@](Cl)(C(=O)OCS)SO1)[C@H]1CCC[C@H]2CC[C@H]21     0.0

**C16H28N4O3S**

isomer                                             relative enthalpy (kcal/mol)
CCOc1cncc(CCC[C@@H]2CCN[C@](C)(S(N)(=O)=O)CC2)n1   0.5
CCOc1cncc(CCC[C@@H]2CCN[C@@](C)(S(N)(=O)=O)CC2)n1  0.0